## Computed conformers (gas phase, atoms numbered as in the SMILES, hydrogens last, ±0.1 kcal/mol)

### C[C@@H]1C[C@H](/N=N/c2ccccc2)[C@H]2SCN[C@@H]21

| conformer | shape | ΔE (kcal/mol) |
| --- | --- | --- |
| 1 | C3-C4-N5-N6 117°; N5-N6-C7-C8 -3° | 0.00 |
| 2 | C3-C4-N5-N6 114°; N5-N6-C7-C8 -13° | 0.04 |
| 3 | C3-C4-N5-N6 -22°; N5-N6-C7-C8 -169° | 1.95 |

### C[C@@H]1C[C@@H](NC(=O)Nc2ccccc2)CN1C#C[C@@H]1CCC[C@@H]1Cl

| conformer | shape | ΔE (kcal/mol) |
| --- | --- | --- |
| 1 | C3-C4-N5-C6 53°; C4-N5-C6-O7 -165°; N5-C6-N8-C9 -179°; C6-N8-C9-C10 -178°; hydrogen bond N8-H···N16 1.96 Å | 0.00 |
| 2 | C3-C4-N5-C6 -73°; C4-N5-C6-O7 -12°; N5-C6-N8-C9 179°; C6-N8-C9-C10 -176° | 0.17 |
| 3 | C3-C4-N5-C6 -73°; C4-N5-C6-O7 -11°; N5-C6-N8-C9 177°; C6-N8-C9-C10 7° | 0.42 |
| 4 | C3-C4-N5-C6 -167°; C4-N5-C6-O7 13°; N5-C6-N8-C9 -179°; C6-N8-C9-C10 -6° | 0.82 |
| 5 | C3-C4-N5-C6 -162°; C4-N5-C6-O7 12°; N5-C6-N8-C9 -176°; C6-N8-C9-C10 -14° | 1.08 |

### C[C@@H]1C[C@@H](NC(=O)Nc2ccccc2)CN1C#C[C@H]1CCC[C@@H]1Cl

| conformer | shape | ΔE (kcal/mol) |
| --- | --- | --- |
| 1 | C3-C4-N5-C6 -72°; C4-N5-C6-O7 -11°; N5-C6-N8-C9 -180°; C6-N8-C9-C10 0° | 0.00 |
| 2 | C3-C4-N5-C6 55°; C4-N5-C6-O7 -166°; N5-C6-N8-C9 177°; C6-N8-C9-C10 -175°; hydrogen bond N8-H···N16 1.97 Å | 0.77 |
| 3 | C3-C4-N5-C6 -73°; C4-N5-C6-O7 -12°; N5-C6-N8-C9 178°; C6-N8-C9-C10 4° | 1.05 |
| 4 | C3-C4-N5-C6 -163°; C4-N5-C6-O7 13°; N5-C6-N8-C9 -178°; C6-N8-C9-C10 -8° | 1.80 |

### C[C@@H]1C[C@@H](NC(=O)Nc2ccccc2)CN1C#C[C@H]1CCC[C@H]1Cl

| conformer | shape | ΔE (kcal/mol) |
| --- | --- | --- |
| 1 | C3-C4-N5-C6 -170°; C4-N5-C6-O7 16°; N5-C6-N8-C9 5°; C6-N8-C9-C10 -125° | 0.00 |
| 2 | C3-C4-N5-C6 -72°; C4-N5-C6-O7 -12°; N5-C6-N8-C9 179°; C6-N8-C9-C10 -177° | 1.89 |
| 3 | C3-C4-N5-C6 51°; C4-N5-C6-O7 5°; N5-C6-N8-C9 -176°; C6-N8-C9-C10 166° | 3.03 |
| 4 | C3-C4-N5-C6 -81°; C4-N5-C6-O7 -10°; N5-C6-N8-C9 178°; C6-N8-C9-C10 9° | 3.08 |
| 5 | C3-C4-N5-C6 -76°; C4-N5-C6-O7 -9°; N5-C6-N8-C9 -180°; C6-N8-C9-C10 -173° | 3.16 |

### C[C@@H]1C[C@H](NC(=O)c2cccnc2)[C@@H]2CNCCC[C@H]2O1

| conformer | shape | ΔE (kcal/mol) |
| --- | --- | --- |
| 1 | C3-C4-N5-C6 73°; C4-N5-C6-O7 -4°; N5-C6-C8-C9 -170°; hydrogen bond N5-H···N16 1.97 Å | 0.00 |
| 2 | C3-C4-N5-C6 169°; C4-N5-C6-O7 -2°; N5-C6-C8-C9 -159° | 0.41 |
| 3 | C3-C4-N5-C6 76°; C4-N5-C6-O7 4°; N5-C6-C8-C9 160° | 0.74 |
| 4 | C3-C4-N5-C6 70°; C4-N5-C6-O7 -4°; N5-C6-C8-C9 10°; hydrogen bond N5-H···N16 1.97 Å | 0.91 |
| 5 | C3-C4-N5-C6 167°; C4-N5-C6-O7 1°; N5-C6-C8-C9 158° | 1.26 |

### C[C@@H]1C[C@@](NC(=O)c2nn[nH]n2)(S(N)(=O)=O)OCC[C@H]1C(=O)O

| conformer | shape | ΔE (kcal/mol) |
| --- | --- | --- |
| 1 | C3-C4-N5-C6 67°; C4-N5-C6-O7 -8°; N5-C6-C8-N9 -1°; C3-C4-S13-N14 -33°; C4-S13-N14-H32 147°; hydrogen bond N14-H···O7 2.15 Å | 0.00 |
| 2 | C3-C4-N5-C6 173°; C4-N5-C6-O7 8°; N5-C6-C8-N9 -176°; C3-C4-S13-N14 156°; C4-S13-N14-H32 53°; hydrogen bond N14-H···O7 1.99 Å | 0.35 |
| 3 | C3-C4-N5-C6 28°; C4-N5-C6-O7 -7°; N5-C6-C8-N9 0°; C3-C4-S13-N14 -65°; C4-S13-N14-H32 -115° | 1.41 |
| 4 | C3-C4-N5-C6 32°; C4-N5-C6-O7 -17°; N5-C6-C8-N9 -6°; C3-C4-S13-N14 175°; C4-S13-N14-H32 137° | 2.89 |